Vibrations (calculated, gas phase, harmonic)

CC(=O)[C@H]1[C@H]2CCSC[C@@H]2NCCC[C@@H]1C(F)(F)[Si](C)(C)C, C16H29F2NOSSi

Vibrational wavenumbers, cm⁻¹: 21, 42, 50, 61, 71, 99, 114, 122, 126, 138, 143, 148, 155, 159, 164, 167, 188, 196, 200, 220, 228, 249, 268, 270, 290, 309, 332, 338, 361, 369, 388, 412, 454, 480, 496, 508, 543, 555, 607, 613, 631, 636, 682, 686, 686, 705, 710, 724, 728, 769, 772, 782, 830, 857, 866, 868, 871, 873, 878, 909, 940, 969, 981, 992, 1000, 1016, 1034, 1048, 1053, 1073, 1092, 1100, 1110, 1129, 1147, 1161, 1178, 1191, 1192, 1205, 1224, 1241, 1245, 1266, 1282, 1291, 1292, 1297, 1299, 1308, 1322, 1329, 1341, 1357, 1358, 1385, 1389, 1391, 1400, 1401, 1410, 1417, 1457, 1460, 1460, 1462, 1468, 1471, 1474, 1478, 1485, 1486, 1494, 1504, 1510, 1512, 1521, 1759, 3010, 3024, 3026, 3028, 3031, 3032, 3034, 3041, 3050, 3050, 3052, 3061, 3068, 3072, 3076, 3078, 3083, 3104, 3109, 3111, 3112, 3115, 3116, 3124, 3126, 3130, 3133, 3161, 3544
Zero-point energy: 1140.5 kJ/mol
Entropy at 298.15 K (vibrations below 60 cm^-1 counted as 60): 702.6 J/(mol K)
Rotational constants (GHz): 0.448, 0.156, 0.136

CC(=O)[C@H]1[C@@H]2CCSC[C@H]2NCCC[C@H]1C(F)(F)[Si](C)(C)C, C16H29F2NOSSi

Vibrational wavenumbers, cm⁻¹: 14, 40, 48, 62, 80, 86, 104, 125, 133, 142, 150, 161, 169, 170, 179, 183, 200, 211, 219, 222, 225, 241, 263, 277, 290, 302, 320, 344, 361, 370, 389, 409, 430, 456, 478, 491, 523, 558, 583, 594, 637, 655, 679, 686, 693, 703, 710, 755, 772, 773, 776, 803, 809, 822, 863, 867, 868, 873, 900, 921, 934, 952, 975, 985, 1004, 1017, 1037, 1062, 1068, 1084, 1090, 1098, 1124, 1136, 1146, 1154, 1169, 1185, 1204, 1218, 1235, 1251, 1254, 1267, 1288, 1290, 1291, 1298, 1300, 1310, 1320, 1323, 1343, 1347, 1365, 1376, 1386, 1393, 1401, 1406, 1417, 1417, 1457, 1460, 1462, 1467, 1468, 1470, 1472, 1473, 1479, 1483, 1488, 1493, 1500, 1503, 1512, 1753, 2948, 3012, 3017, 3026, 3027, 3027, 3028, 3032, 3034, 3038, 3039, 3050, 3056, 3057, 3064, 3071, 3081, 3096, 3105, 3107, 3109, 3113, 3114, 3116, 3122, 3128, 3135, 3167, 3574
Zero-point energy: 1139.5 kJ/mol
Entropy at 298.15 K (vibrations below 60 cm^-1 counted as 60): 698.9 J/(mol K)
Rotational constants (GHz): 0.336, 0.176, 0.159

OB(O)c1c(C[C@H]2CC[C@H]3CCC[C@@H]3C2)ccc2ccccc12, C20H25BO2

Vibrational wavenumbers, cm⁻¹: 20, 31, 43, 60, 70, 86, 93, 115, 155, 168, 184, 207, 255, 274, 301, 330, 341, 353, 361, 398, 423, 448, 456, 485, 492, 517, 523, 539, 546, 556, 571, 607, 623, 651, 666, 683, 698, 750, 763, 770, 789, 803, 821, 843, 850, 861, 882, 890, 911, 916, 937, 949, 960, 971, 979, 984, 996, 998, 1009, 1024, 1040, 1046, 1048, 1055, 1074, 1104, 1117, 1125, 1144, 1154, 1161, 1167, 1176, 1185, 1213, 1218, 1226, 1237, 1250, 1266, 1277, 1286, 1289, 1306, 1321, 1325, 1326, 1338, 1342, 1348, 1357, 1368, 1378, 1384, 1394, 1396, 1405, 1406, 1412, 1435, 1463, 1486, 1492, 1494, 1500, 1501, 1502, 1506, 1520, 1550, 1609, 1636, 1664, 2968, 2987, 3006, 3013, 3020, 3024, 3034, 3035, 3057, 3062, 3063, 3064, 3070, 3085, 3094, 3104, 3112, 3164, 3172, 3178, 3182, 3192, 3205, 3839, 3872
Zero-point energy: 1092.3 kJ/mol
Entropy at 298.15 K (vibrations below 60 cm^-1 counted as 60): 605.5 J/(mol K)
Rotational constants (GHz): 0.492, 0.148, 0.124